## Bond strengths (calculated, gas phase, 298.15 K, ±1.9 kJ/mol)

### CC#CCCCC=O

bond: radicals formed | bond dissociation enthalpy (kJ/mol)
C-C: [CH2]C#CC + [CH2]CC=O | 329
C-C: [CH2]CC#CC + [CH2]C=O | 353
C-C: [CH2]CCC#CC + [CH]=O | 353
C-H: CC#C[CH]CCC=O + [H] | 373
C-H: CC#CCCC[C]=O + [H] | 374
C-H: [CH2]C#CCCCC=O + [H] | 380
C-H: CC#CCC[CH]C=O + [H] | 381
C-H: CC#CC[CH]CC=O + [H] | 420
C-C: [CH3] + [C]#CCCCC=O | 523
C-C: [C]#CC + [CH2]CCC=O | 523

### CC#CCCCCl

C-C: [CH2]C#CC + [CH2]CCl | 329
C-Cl: [CH2]CCC#CC + [Cl] | 358
C-H: CC#C[CH]CCCl + [H] | 374
C-C: [CH2]CC#CC + [CH2]Cl | 377
C-H: [CH2]C#CCCCCl + [H] | 381
C-H: CC#CCC[CH]Cl + [H] | 411
C-H: CC#CC[CH]CCl + [H] | 415
C-C: [C]#CC + [CH2]CCCl | 523
C-C: [CH3] + [C]#CCCCCl | 524